Electron affinities of radicals, computed (gas phase, 298.15 K, ±2 kJ/mol)

| radical | anion | electron affinity (kJ/mol) |
| --- | --- | --- |
| CCOC(=O)[C](O)F | CCOC(=O)[C-](O)F | 128 |
| NC(=O)[CH]NC(=O)CS | NC(=O)[CH-]NC(=O)CS | 172 |
| [CH2]C(=O)Nc1cccnc1C(N)=O | [CH2-]C(=O)Nc1cccnc1C(N)=O | 197 |
| NC(=O)CNC(=O)[CH]S | NC(=O)CNC(=O)[CH-]S | 224 |
| C=CC=C([O])C(=O)c1ccc(C(F)(F)F)cc1 | C=CC=C([O-])C(=O)c1ccc(C(F)(F)F)cc1 | 251 |
| [CH2]S(=O)(=O)C1CC(C(C)(C)C)OC1=O | [CH2-]S(=O)(=O)C1CC(C(C)(C)C)OC1=O | 254 |
| [CH2]S(=O)(=O)CC=CC(=O)N=[N+]=[N-] | [CH2-]S(=O)(=O)CC=CC(=O)N=[N+]=[N-] | 259 |
| NC(=O)CNC(=O)C[S] | NC(=O)CNC(=O)C[S-] | 284 |
| CC(C)(C)C1C[C](S(C)(=O)=O)C(=O)O1 | CC(C)(C)C1C[C-](S(C)(=O)=O)C(=O)O1 | 289 |
| CC(=O)[N]c1cccnc1C(N)=O | CC(=O)[N-]c1cccnc1C(N)=O | 292 |
| CS(=O)(=O)[CH]C=CC(=O)N=[N+]=[N-] | CS(=O)(=O)[CH-]C=CC(=O)N=[N+]=[N-] | 305 |
| CCOC(=O)C([O])F | CCOC(=O)C([O-])F | 315 |
| CC(=O)Nc1cccnc1C([NH])=O | CC(=O)Nc1cccnc1C([NH-])=O | 341 |
| [NH]C(=O)CNC(=O)CS | [NH-]C(=O)CNC(=O)CS | 342 |
| NC(=O)C[N]C(=O)CS | NC(=O)C[N-]C(=O)CS | 347 |
| [O]C(=O)c1ccc(C=O)cn1 | O=Cc1ccc(C(=O)[O-])nc1 | 375 |
| [C]#CC#Cc1nc(C#N)nn1C(N)OC | [C-]#CC#Cc1nc(C#N)nn1C(N)OC | 425 |